**Computed conformers (gas phase, atoms numbered as in the SMILES, hydrogens last, machine-learned potential, ±0.1 kcal/mol)**

**OCC[C@H](O)/C=C\Cc1ccccc1**

| conformer | shape | relative energy (kcal/mol) |
| --- | --- | --- |
| 1 | H15-O1-C2-C3 -46°; O1-C2-C3-C4 73°; C2-C3-C4-O5 -60°; C3-C4-O5-H21 174°; C3-C4-C6-C7 -140°; hydrogen bond O1-H···O5 1.97 Å | 0.00 |
| 2 | H15-O1-C2-C3 -48°; O1-C2-C3-C4 74°; C2-C3-C4-O5 -59°; C3-C4-O5-H21 -174°; C3-C4-C6-C7 -118°; hydrogen bond O1-H···O5 2.00 Å | 0.90 |
| 3 | H15-O1-C2-C3 173°; O1-C2-C3-C4 -67°; C2-C3-C4-O5 -67°; C3-C4-O5-H21 -179°; C3-C4-C6-C7 -113° | 1.13 |
| 4 | H15-O1-C2-C3 -71°; O1-C2-C3-C4 -58°; C2-C3-C4-O5 70°; C3-C4-O5-H21 -51°; C3-C4-C6-C7 -99°; hydrogen bond O5-H···O1 2.04 Å | 2.18 |
| 5 | H15-O1-C2-C3 177°; O1-C2-C3-C4 59°; C2-C3-C4-O5 -177°; C3-C4-O5-H21 177°; C3-C4-C6-C7 -123° | 2.27 |

**Cc1cc(Oc2ccccc2)on1**

| conformer | shape | relative energy (kcal/mol) |
| --- | --- | --- |
| 1 | C3-C4-O5-C6 -6°; C4-O5-C6-C7 -79° | 0.00 |
| 2 | C3-C4-O5-C6 126°; C4-O5-C6-C7 -18° | 0.50 |
| 3 | C3-C4-O5-C6 -3°; C4-O5-C6-C7 100° | 1.09 |

**O=C(C[SiH3])CCCO**

| conformer | shape | relative energy (kcal/mol) |
| --- | --- | --- |
| 1 | O1-C2-C3-Si4 -85°; O1-C2-C5-C6 5°; C2-C5-C6-C7 -86°; C5-C6-C7-O8 51°; C6-C7-O8-H20 35°; hydrogen bond O8-H···O1 2.06 Å | 0.00 |
| 2 | O1-C2-C3-Si4 -91°; O1-C2-C5-C6 -84°; C2-C5-C6-C7 52°; C5-C6-C7-O8 48°; C6-C7-O8-H20 -78°; hydrogen bond O8-H···O1 2.13 Å | 0.34 |
| 3 | O1-C2-C3-Si4 85°; O1-C2-C5-C6 1°; C2-C5-C6-C7 -66°; C5-C6-C7-O8 91°; C6-C7-O8-H20 -43°; hydrogen bond O8-H···O1 1.89 Å | 0.62 |
| 4 | O1-C2-C3-Si4 -84°; O1-C2-C5-C6 -1°; C2-C5-C6-C7 -73°; C5-C6-C7-O8 -62°; C6-C7-O8-H20 175° | 0.88 |
| 5 | O1-C2-C3-Si4 -88°; O1-C2-C5-C6 -94°; C2-C5-C6-C7 69°; C5-C6-C7-O8 -71°; C6-C7-O8-H20 73°; hydrogen bond O8-H···O1 2.08 Å | 1.03 |

**c1ccc(C[C@]23NCS[C@H]2[C@H]2CC[C@H]2N3)cc1**

| conformer | shape | relative energy (kcal/mol) |
| --- | --- | --- |
| 1 | C3-C4-C5-C6 -87°; C4-C5-C6-N7 57° | 0.00 |
| 2 | C3-C4-C5-C6 -100°; C4-C5-C6-N7 -72° | 0.33 |
| 3 | C3-C4-C5-C6 -86°; C4-C5-C6-N7 -170° | 0.42 |
| 4 | C3-C4-C5-C6 -86°; C4-C5-C6-N7 57° | 1.09 |
| 5 | C3-C4-C5-C6 -96°; C4-C5-C6-N7 175° | 1.33 |

**c1ccc(C[C@]23NCS[C@H]2[C@@H]2CC[C@@H]2N3)cc1**

| conformer | shape | relative energy (kcal/mol) |
| --- | --- | --- |
| 1 | C3-C4-C5-C6 -98°; C4-C5-C6-N7 180° | 0.00 |
| 2 | C3-C4-C5-C6 -89°; C4-C5-C6-N7 58° | 0.45 |
| 3 | C3-C4-C5-C6 -80°; C4-C5-C6-N7 -58° | 1.36 |
| 4 | C3-C4-C5-C6 -79°; C4-C5-C6-N7 -56° | 1.38 |

**c1ccc(C[C@]23NCS[C@@H]2[C@H]2CC[C@H]2N3)cc1**

| conformer | shape | relative energy (kcal/mol) |
| --- | --- | --- |
| 1 | C3-C4-C5-C6 77°; C4-C5-C6-N7 -76° | 0.00 |
| 2 | C3-C4-C5-C6 -106°; C4-C5-C6-N7 -80° | 0.05 |
| 3 | C3-C4-C5-C6 -97°; C4-C5-C6-N7 175° | 2.05 |
| 4 | C3-C4-C5-C6 -71°; C4-C5-C6-N7 -49° | 3.21 |